**Computed bond strengths (isolated molecules, 298.15 K, ±2 kJ/mol)**

**CCc1ccccc1NC(C)=O**

| bond | radicals formed | bond dissociation enthalpy (kJ/mol) |
| --- | --- | --- |
| C-C | methyl radical ([CH3]) + [CH2]c1ccccc1NC(C)=O | 323 |
| C-N | CCc1ccccc1[NH] + acetyl radical (C[C]=O) | 339 |
| C-C | CCc1ccccc1N[C]=O + methyl radical ([CH3]) | 366 |
| C-H | C[CH]c1ccccc1NC(C)=O + hydrogen atom ([H]) | 367 |
| N-H | CCc1ccccc1[N]C(C)=O + hydrogen atom ([H]) | 394 |
| C-H | [CH2]C(=O)Nc1ccccc1CC + hydrogen atom ([H]) | 409 |
| C-H | [CH2]Cc1ccccc1NC(C)=O + hydrogen atom ([H]) | 419 |
| C-C | ethyl radical ([CH2]C) + CC(=O)Nc1[c]cccc1 | 425 |
| C-N | CCc1[c]cccc1 + CC([NH])=O | 455 |
| C-H | CCc1[c]cccc1NC(C)=O + hydrogen atom ([H]) | 469 |
| C-H | CCc1cc[c]cc1NC(C)=O + hydrogen atom ([H]) | 472 |
| C-H | CCc1ccc[c]c1NC(C)=O + hydrogen atom ([H]) | 472 |
| C-H | CCc1c[c]ccc1NC(C)=O + hydrogen atom ([H]) | 473 |

**Cc1cccc(NC(=O)CC2CC2)c1**

| bond | radicals formed | bond dissociation enthalpy (kJ/mol) |
| --- | --- | --- |
| C-N | Cc1cccc([NH])c1 + O=[C]CC1CC1 | 352 |
| C-C | Cc1cccc(N[C]=O)c1 + [CH2]C1CC1 | 356 |
| C-H | [CH2]c1cccc(NC(=O)CC2CC2)c1 + hydrogen atom ([H]) | 376 |
| C-H | Cc1cccc(NC(=O)[CH]C2CC2)c1 + hydrogen atom ([H]) | 382 |
| C-C | [CH2]C(=O)Nc1cccc(C)c1 + [CH]1CC1 | 399 |
| N-H | Cc1cccc([N]C(=O)CC2CC2)c1 + hydrogen atom ([H]) | 405 |
| C-C | methyl radical ([CH3]) + O=C(CC1CC1)Nc1c[c]ccc1 | 432 |
| C-H | Cc1cccc(NC(=O)C[C]2CC2)c1 + hydrogen atom ([H]) | 444 |
| C-H | Cc1cccc(NC(=O)CC2[CH]C2)c1 + hydrogen atom ([H]) | 457 |
| C-N | Cc1c[c]ccc1 + [NH]C(=O)CC1CC1 | 464 |
| C-H | Cc1c[c]cc(NC(=O)CC2CC2)c1 + hydrogen atom ([H]) | 471 |
| C-H | Cc1[c]c(NC(=O)CC2CC2)ccc1 + hydrogen atom ([H]) | 473 |
| C-H | Cc1cc[c]c(NC(=O)CC2CC2)c1 + hydrogen atom ([H]) | 474 |
| C-H | Cc1[c]ccc(NC(=O)CC2CC2)c1 + hydrogen atom ([H]) | 474 |

**Cn1cncn1**

| bond | radicals formed | bond dissociation enthalpy (kJ/mol) |
| --- | --- | --- |
| C-H | [CH2]n1cncn1 + hydrogen atom ([H]) | 400 |
| C-N | methyl radical ([CH3]) + C1=NC=N[N]1 | 400 |
| C-H | Cn1[c]ncn1 + hydrogen atom ([H]) | 495 |
| C-H | Cn1cn[c]n1 + hydrogen atom ([H]) | 496 |